# Bond lengths and angles, computed (isolated molecules, atoms numbered as in the SMILES, hydrogens last)

## CC(=O)[C@@H]1OCC[C@H]2C[C@@H](N)OC[C@]21C(N)=O

bond: length (Å)
C1-C2: 1.505
C2=O3: 1.208
C2-C4: 1.533
C4-O5: 1.427
O5-C6: 1.424
C6-C7: 1.517
C7-C8: 1.529
C8-C9: 1.532
C9-C10: 1.514
C10-N11: 1.427
C10-O12: 1.427
O12-C13: 1.417
C13-C14: 1.539
C14-C15: 1.536
C15-N16: 1.355
C15=O17: 1.218
C14-C4: 1.533
C14-C8: 1.556

angle: value (degrees)
C1-C2-O3: 122.2
C1-C2-C4: 115.8
O3-C2-C4: 122.0
C2-C4-O5: 105.6
C2-C4-C14: 115.7
O5-C4-C14: 112.8
C4-O5-C6: 112.6
O5-C6-C7: 110.9
C6-C7-C8: 111.0
C7-C8-C9: 110.4
C7-C8-C14: 111.2
C9-C8-C14: 112.5
C8-C9-C10: 112.9
C9-C10-N11: 110.8

## CO/C(Cc1ccc(OC)cc1)=N\CC(C)=O

bond: length (Å)
C1-O2: 1.425
O2-C3: 1.358
C3-C4: 1.501
C4-C5: 1.513
C5:C6: 1.398
C6:C7: 1.384
C7:C8: 1.396
C8-O9: 1.361
O9-C10: 1.414
C8:C11: 1.391
C11:C12: 1.396
C3=N13: 1.270
N13-C14: 1.442
C14-C15: 1.520
C15-C16: 1.508
C15=O17: 1.209
C12:C5: 1.389

angle: value (degrees)
C1-O2-C3: 119.4
O2-C3-C4: 119.5
O2-C3-N13: 120.6
C4-C3-N13: 119.9
C3-C4-C5: 113.4
C4-C5-C6: 120.0
C4-C5-C12: 121.5
C6-C5-C12: 118.5
C5-C6-C7: 121.2
C6-C7-C8: 119.9
C7-C8-O9: 115.7
C7-C8-C11: 119.7
O9-C8-C11: 124.6
C8-O9-C10: 116.8